# Effects of one substituent, computed (gas phase, 298.15 K, from a machine-learned potential, ±0.5 kcal/mol)

## Bond dissociation enthalpy

| substituent | molecule | product | bond dissociation enthalpy (kcal/mol) |
| --- | --- | --- | --- |
| tert-butyl | CC(C)(C)c1cccc(NCO)c1 | CC(C)(C)c1cccc([NH])c1 + [CH2]O | 74.4 |
| methyl | Cc1cccc(NCO)c1 | Cc1cccc([NH])c1 + [CH2]O | 74.5 |
| methylthio | CSc1cccc(NCO)c1 | CSc1cccc([NH])c1 + [CH2]O | 74.6 |
| H | OCNc1ccccc1 | [CH2]O + [NH]c1ccccc1 | 74.7 |
| hydroxymethyl | OCNc1cccc(CO)c1 | [CH2]O + [NH]c1cccc(CO)c1 | 74.9 |
| mercapto | OCNc1cccc(S)c1 | [CH2]O + [NH]c1cccc(S)c1 | 75.1 |
| ethynyl | C#Cc1cccc(NCO)c1 | C#Cc1cccc([NH])c1 + [CH2]O | 75.2 |
| bromo | OCNc1cccc(Br)c1 | [CH2]O + [NH]c1cccc(Br)c1 | 75.4 |
| acetamido | CC(=O)Nc1cccc(NCO)c1 | CC(=O)Nc1cccc([NH])c1 + [CH2]O | 75.9 |
| formyl | O=Cc1cccc(NCO)c1 | [NH]c1cccc(C=O)c1 + [CH2]O | 76.0 |
| cyano | N#Cc1cccc(NCO)c1 | N#Cc1cccc([NH])c1 + [CH2]O | 76.4 |
| methylsulfonyl | CS(=O)(=O)c1cccc(NCO)c1 | CS(=O)(=O)c1cccc([NH])c1 + [CH2]O | 76.5 |

| substituent | molecule | product | bond dissociation enthalpy (kcal/mol) |
| --- | --- | --- | --- |
| methylsulfonyl | CC(=O)Oc1ccc2ccc(S(C)(=O)=O)nc2c1 | CC(=O)Oc1[c]c2nc(S(C)(=O)=O)ccc2cc1 + [H] | 115.9 |
| hydroxymethyl | CC(=O)Oc1ccc2ccc(CO)nc2c1 | CC(=O)Oc1[c]c2nc(CO)ccc2cc1 + [H] | 115.9 |
| aminomethyl | CC(=O)Oc1ccc2ccc(CN)nc2c1 | CC(=O)Oc1[c]c2nc(CN)ccc2cc1 + [H] | 115.9 |
| tert-butyl | CC(=O)Oc1ccc2ccc(C(C)(C)C)nc2c1 | CC(=O)Oc1[c]c2nc(C(C)(C)C)ccc2cc1 + [H] | 116.2 |
| methylthio | CSc1ccc2ccc(OC(C)=O)cc2n1 | CSc1ccc2ccc(OC(C)=O)[c]c2n1 + [H] | 116.9 |
| acetamido | CC(=O)Nc1ccc2ccc(OC(C)=O)cc2n1 | CC(=O)Nc1ccc2ccc(OC(C)=O)[c]c2n1 + [H] | 116.9 |
| cyclopropyl | CC(=O)Oc1ccc2ccc(C3CC3)nc2c1 | CC(=O)Oc1[c]c2nc(C3CC3)ccc2cc1 + [H] | 117.0 |
| isopropyl | CC(=O)Oc1ccc2ccc(C(C)C)nc2c1 | CC(=O)Oc1[c]c2nc(C(C)C)ccc2cc1 + [H] | 117.0 |
| methyl | CC(=O)Oc1ccc2ccc(C)nc2c1 | CC(=O)Oc1[c]c2nc(C)ccc2cc1 + [H] | 117.0 |
| hydroxy | CC(=O)Oc1ccc2ccc(O)nc2c1 | CC(=O)Oc1[c]c2nc(O)ccc2cc1 + [H] | 117.0 |
| vinyl | C=Cc1ccc2ccc(OC(C)=O)cc2n1 | C=Cc1ccc2ccc(OC(C)=O)[c]c2n1 + [H] | 117.1 |
| acetoxy | CC(=O)Oc1ccc2ccc(OC(C)=O)nc2c1 | CC(=O)Oc1[c]c2nc(OC(C)=O)ccc2cc1 + [H] | 117.3 |

## Deprotonation enthalpy

| substituent | molecule | product | deprotonation enthalpy (kcal/mol) |
| --- | --- | --- | --- |
| carbamoyl | NC(=O)c1ccc(O)[nH]1 | NC(=O)c1ccc(O)[n-]1 | 338.9 |
| bromo | Oc1ccc(Br)[nH]1 | Oc1ccc(Br)[n-]1 | 340.5 |
| fluoro | Oc1ccc(F)[nH]1 | Oc1ccc(F)[n-]1 | 342.3 |
| acetamido | CC(=O)Nc1ccc(O)[nH]1 | CC(=O)Nc1ccc(O)[n-]1 | 342.8 |
| mercapto | Oc1ccc(S)[nH]1 | Oc1ccc(S)[n-]1 | 344.8 |
| benzyl | Oc1ccc(Cc2ccccc2)[nH]1 | Oc1ccc(Cc2ccccc2)[n-]1 | 348.2 |
| aminomethyl | NCc1ccc(O)[nH]1 | NCc1ccc(O)[n-]1 | 349.0 |
| methoxy | COc1ccc(O)[nH]1 | COc1ccc(O)[n-]1 | 349.3 |
| dimethylamino | CN(C)c1ccc(O)[nH]1 | CN(C)c1ccc(O)[n-]1 | 349.5 |
| cyclopropyl | Oc1ccc(C2CC2)[nH]1 | Oc1ccc(C2CC2)[n-]1 | 350.1 |
| isopropyl | CC(C)c1ccc(O)[nH]1 | CC(C)c1ccc(O)[n-]1 | 350.6 |
| H | Oc1ccc[nH]1 | Oc1ccc[n-]1 | 352.5 |